Dissociation curves (computed, isolated molecules, molecules kept rigid in the shapes that they have in contact, zero with the same shapes far apart, ±0.1 kcal/mol)

Cc1cc[nH]n1 and CNC(C)=O, H···O:

distance (Å),interaction energy (kcal/mol)
1.44,-4.1
1.64,-9.7
1.84,-10.9
2.04,-10.3
2.24,-9.0
2.54,-7.0
2.84,-5.2
3.34,-3.3
3.84,-2.2
4.84,-1.0
5.84,-0.6
7.84,-0.2

C#CCN and CSC, H···S:

distance (Å),interaction energy (kcal/mol)
2.28,-1.8
2.48,-3.8
2.68,-4.2
2.88,-4.0
3.08,-3.4
3.38,-2.6
3.68,-1.9
4.18,-1.1
4.68,-0.7
5.68,-0.3
6.68,-0.1
8.68,0.0